Calculated positions (Å), a molecule relaxed and distorted. Atoms in the order of the SMILES, hydrogens last

FC(F)(F)[C@H]1C[C@@H]1/C=C/Br

1.799 eV higher:
atom x y z
F1 -0.296 -1.077 2.548
C2 -1.048 -0.153 2.076
F3 -1.023 0.730 3.004
F4 -2.182 -0.570 1.882
C5 -0.469 0.234 0.833
C6 1.034 0.387 0.617
C7 0.205 -0.589 -0.134
C8 0.021 -0.456 -1.590
C9 0.731 0.205 -2.453
Br10 0.321 0.507 -4.276
H11 -1.089 1.230 0.411
H12 1.538 1.250 0.197
H13 1.622 -0.085 1.455
H14 0.235 -1.602 0.112
H15 -1.009 -0.725 -2.031
H16 1.650 0.655 -2.247

Relaxed:
atom x y z
F1 -0.278 -1.177 2.544
C2 -1.013 -0.172 2.052
F3 -1.079 0.770 3.001
F4 -2.257 -0.640 1.881
C5 -0.453 0.367 0.782
C6 1.033 0.384 0.575
C7 0.184 -0.580 -0.199
C8 -0.096 -0.401 -1.644
C9 0.711 0.267 -2.461
Br10 0.326 0.508 -4.287
H11 -1.029 1.188 0.381
H12 1.436 1.244 0.064
H13 1.650 -0.023 1.360
H14 0.229 -1.609 0.134
H15 -1.005 -0.844 -2.030
H16 1.641 0.719 -2.156